## Computed electron affinities of radicals (gas phase, 298.15 K, ±0.4 kcal/mol)

radical,anion,electron affinity (kcal/mol)
[CH2]S(=O)(=O)CN=[N+]=[N-],[CH2-]S(=O)(=O)CN=[N+]=[N-],60.2
CS(=O)(=O)[CH]N=[N+]=[N-],CS(=O)(=O)[CH-]N=[N+]=[N-],49.3
[CH2]S(=O)CN=[N+]=[N-],[CH2-]S(=O)CN=[N+]=[N-],50.8
CS(=O)[CH]N=[N+]=[N-],CS(=O)[CH-]N=[N+]=[N-],41.5